Computed molecules in contact (isolated molecules, best geometry found, against the relaxed molecules far apart, machine-learned potential, ±0.4 kJ/mol)

pair	energy gained on contact (kJ/mol)
OC(O)C[SiH3] with ethylene, C=C	15.3